## Conformers of CN[C@H](OCCC(C)=O)[C@H](C)c1[nH]nc(OC)c1O[C@H](C)Cl (calculated, gas phase, atoms numbered as in the SMILES, hydrogens last, from a machine-learned potential, ±0.004 eV)

conformer,shape,ΔE (eV)
1,C1-N2-C3-O4 -67°; N2-C3-O4-C5 129°; C3-O4-C5-C6 -168°; O4-C5-C6-C7 -62°; C5-C6-C7-C8 167°; hydrogen bond N13-H···O9 1.95 Å,0.000
2,C1-N2-C3-O4 73°; N2-C3-O4-C5 79°; C3-O4-C5-C6 -163°; O4-C5-C6-C7 -62°; C5-C6-C7-C8 -174°; hydrogen bond N13-H···O9 2.22 Å,0.042
3,C1-N2-C3-O4 55°; N2-C3-O4-C5 96°; C3-O4-C5-C6 88°; O4-C5-C6-C7 -178°; C5-C6-C7-C8 -171°,0.098
4,C1-N2-C3-O4 -64°; N2-C3-O4-C5 150°; C3-O4-C5-C6 156°; O4-C5-C6-C7 -68°; C5-C6-C7-C8 144°,0.134
5,C1-N2-C3-O4 -63°; N2-C3-O4-C5 127°; C3-O4-C5-C6 176°; O4-C5-C6-C7 -176°; C5-C6-C7-C8 179°,0.224